**Conformers, calculated (gas phase, atoms numbered as in the SMILES, hydrogens last, from a machine-learned potential, ±0.4 kJ/mol)**

**O=C(c1cccc(C#Cc2ccccn2)c1)c1cn(CO)nn1**

conformer	shape	energy above the lowest (kJ/mol)
1	O1-C2-C3-C4 8°; O1-C2-C17-C18 2°; C18-N19-C20-O21 -85°; N19-C20-O21-H35 -69°	0.00
2	O1-C2-C3-C4 8°; O1-C2-C17-C18 3°; C18-N19-C20-O21 -83°; N19-C20-O21-H35 -69°	0.01
3	O1-C2-C3-C4 5°; O1-C2-C17-C18 5°; C18-N19-C20-O21 86°; N19-C20-O21-H35 69°	0.03
4	O1-C2-C3-C4 173°; O1-C2-C17-C18 -6°; C18-N19-C20-O21 -83°; N19-C20-O21-H35 -70°	0.26

**C#CCOC(=O)COS(C)(=O)=O**

conformer	shape	energy above the lowest (kJ/mol)
1	C2-C3-O4-C5 -81°; C3-O4-C5-O6 -2°; O4-C5-C7-O8 176°; C5-C7-O8-S9 -79°; C7-O8-S9-C10 116°	0.00
2	C2-C3-O4-C5 179°; C3-O4-C5-O6 1°; O4-C5-C7-O8 179°; C5-C7-O8-S9 -80°; C7-O8-S9-C10 116°	0.62
3	C2-C3-O4-C5 80°; C3-O4-C5-O6 4°; O4-C5-C7-O8 -175°; C5-C7-O8-S9 -84°; C7-O8-S9-C10 113°	0.90
4	C2-C3-O4-C5 174°; C3-O4-C5-O6 5°; O4-C5-C7-O8 13°; C5-C7-O8-S9 75°; C7-O8-S9-C10 -127°	5.09
5	C2-C3-O4-C5 179°; C3-O4-C5-O6 0°; O4-C5-C7-O8 -180°; C5-C7-O8-S9 -180°; C7-O8-S9-C10 -180°	10.91

**CP(C)CC(=N)Cl**

conformer	shape	energy above the lowest (kJ/mol)
1	C1-P2-C4-C5 45°; P2-C4-C5-N6 85°	0.00
2	C1-P2-C4-C5 174°; P2-C4-C5-N6 -103°	1.66
3	C1-P2-C4-C5 -168°; P2-C4-C5-N6 105°	5.07
4	C1-P2-C4-C5 -52°; P2-C4-C5-N6 85°	12.46
5	C1-P2-C4-C5 -80°; P2-C4-C5-N6 -17°	14.49

**CCc1cc(C2CC2)n[nH]1**

conformer	shape	energy above the lowest (kJ/mol)
1	C1-C2-C3-C4 83°; C4-C5-C6-C7 -148°	0.00
2	C1-C2-C3-C4 67°; C4-C5-C6-C7 -148°	0.20
3	C1-C2-C3-C4 90°; C4-C5-C6-C7 34°	0.93

**FC(F)(F)c1c[nH]cc1/N=C/c1cnnc2ccccc12**

conformer	shape	energy above the lowest (kJ/mol)
1	F1-C2-C5-C6 122°; C8-C9-N10-C11 32°; N10-C11-C12-C13 176°	0.00
2	F1-C2-C5-C6 123°; C8-C9-N10-C11 173°; N10-C11-C12-C13 -3°	1.93
3	F1-C2-C5-C6 119°; C8-C9-N10-C11 36°; N10-C11-C12-C13 6°	8.63

**FC(F)(F)c1c[nH]cc1/N=C\c1cnnc2ccccc12**

conformer	shape	energy above the lowest (kJ/mol)
1	F1-C2-C5-C6 2°; C8-C9-N10-C11 -44°; N10-C11-C12-C13 122°	0.00
2	F1-C2-C5-C6 -122°; C8-C9-N10-C11 58°; N10-C11-C12-C13 52°	5.77